Conformers (computed, isolated molecules, atoms numbered as in the SMILES, hydrogens last, from a machine-learned potential, ±0.1 kcal/mol):

C=CC/C=C/[C@@H](O)N(C)C

| conformer | shape | relative energy (kcal/mol) |
| --- | --- | --- |
| 1 | C1-C2-C3-C4 -116°; C2-C3-C4-C5 -120°; C4-C5-C6-O7 134°; C5-C6-O7-H19 169°; C5-C6-N8-C9 75° | 0.00 |
| 2 | C1-C2-C3-C4 117°; C2-C3-C4-C5 114°; C4-C5-C6-O7 134°; C5-C6-O7-H19 169°; C5-C6-N8-C9 -50° | 0.09 |
| 3 | C1-C2-C3-C4 117°; C2-C3-C4-C5 -13°; C4-C5-C6-O7 134°; C5-C6-O7-H19 168°; C5-C6-N8-C9 -50° | 0.27 |
| 4 | C1-C2-C3-C4 116°; C2-C3-C4-C5 -10°; C4-C5-C6-O7 -2°; C5-C6-O7-H19 170°; C5-C6-N8-C9 75° | 0.67 |
| 5 | C1-C2-C3-C4 118°; C2-C3-C4-C5 115°; C4-C5-C6-O7 -4°; C5-C6-O7-H19 169°; C5-C6-N8-C9 76° | 0.72 |

C=CC/C=C/[C@@H](O)Oc1ccccc1

| conformer | shape | relative energy (kcal/mol) |
| --- | --- | --- |
| 1 | C1-C2-C3-C4 117°; C2-C3-C4-C5 -10°; C4-C5-C6-O7 -126°; C5-C6-O7-H23 52°; C5-C6-O8-C9 163° | 0.00 |
| 2 | C1-C2-C3-C4 8°; C2-C3-C4-C5 -117°; C4-C5-C6-O7 -125°; C5-C6-O7-H23 51°; C5-C6-O8-C9 162° | 0.00 |
| 3 | C1-C2-C3-C4 -119°; C2-C3-C4-C5 9°; C4-C5-C6-O7 14°; C5-C6-O7-H23 57°; C5-C6-O8-C9 162° | 0.03 |
| 4 | C1-C2-C3-C4 -11°; C2-C3-C4-C5 119°; C4-C5-C6-O7 18°; C5-C6-O7-H23 55°; C5-C6-O8-C9 161° | 0.19 |
| 5 | C1-C2-C3-C4 -13°; C2-C3-C4-C5 115°; C4-C5-C6-O7 14°; C5-C6-O7-H23 56°; C5-C6-O8-C9 162° | 0.20 |

C=CC/C=C\[C@@H](O)Oc1ccccc1

| conformer | shape | relative energy (kcal/mol) |
| --- | --- | --- |
| 1 | C1-C2-C3-C4 -113°; C2-C3-C4-C5 -109°; C4-C5-C6-O7 66°; C5-C6-O7-H23 47°; C5-C6-O8-C9 164° | 0.00 |
| 2 | C1-C2-C3-C4 118°; C2-C3-C4-C5 -109°; C4-C5-C6-O7 55°; C5-C6-O7-H23 36°; C5-C6-O8-C9 165° | 0.05 |
| 3 | C1-C2-C3-C4 -11°; C2-C3-C4-C5 95°; C4-C5-C6-O7 82°; C5-C6-O7-H23 45°; C5-C6-O8-C9 162° | 0.14 |
| 4 | C1-C2-C3-C4 -13°; C2-C3-C4-C5 86°; C4-C5-C6-O7 102°; C5-C6-O7-H23 49°; C5-C6-O8-C9 162° | 0.29 |
| 5 | C1-C2-C3-C4 114°; C2-C3-C4-C5 103°; C4-C5-C6-O7 102°; C5-C6-O7-H23 48°; C5-C6-O8-C9 161° | 0.65 |